Tautomeric equilibria, calculated (isolated molecules, 298.15 K, machine-learned potential, ±1.9 kJ/mol)

tautomer A,tautomer B,ΔH (A to B) (kJ/mol),ΔG (A to B) (kJ/mol)
CN(C#N)c1nnn[nH]1,CN(C#N)c1nn[nH]n1,-5,-4
CC(O)=C1CCCCC1Cl,CC(=O)C1CCCCC1Cl,-48,-47
C=C(O)C1CCCCC1Cl,CC(=O)C1CCCCC1Cl,-49,-51